**Conformers of O=C(O[C@@H]1CC[C@H]2N[C@@H](Cc3ncon3)N[C@@H]21)c1ccccn1 (calculated, gas phase, atoms numbered as in the SMILES, hydrogens last, ±0.004 eV)**

conformer: shape | ΔE (eV)
- 1: O1-C2-O3-C4 7°; C2-O3-C4-C5 -165°; N8-C9-C10-C11 56°; C9-C10-C11-N12 63°; O1-C2-C18-C19 2° | 0.000
- 2: O1-C2-O3-C4 6°; C2-O3-C4-C5 -168°; N8-C9-C10-C11 -177°; C9-C10-C11-N12 75°; O1-C2-C18-C19 0° | 0.003
- 3: O1-C2-O3-C4 7°; C2-O3-C4-C5 -169°; N8-C9-C10-C11 -57°; C9-C10-C11-N12 -42°; O1-C2-C18-C19 0° | 0.032
- 4: O1-C2-O3-C4 2°; C2-O3-C4-C5 -81°; N8-C9-C10-C11 -174°; C9-C10-C11-N12 -143°; O1-C2-C18-C19 -3° | 0.033
- 5: O1-C2-O3-C4 9°; C2-O3-C4-C5 -167°; N8-C9-C10-C11 69°; C9-C10-C11-N12 85°; O1-C2-C18-C19 -165° | 0.059